# Isomers (calculated, gas phase, 298.15 K)

## C17H19F3O (±1.3 kJ/mol)

isomer: enthalpy above the lowest of these (kJ/mol)
- C#C[C@@H](O)[C@H](/C=C/CC)c1cc(C(F)(F)F)ccc1CC: 0.0
- C#C[C@@H](O)[C@@H](/C=C/CC)c1cc(C(F)(F)F)ccc1CC: 3.0
- C#C[C@@H](O)[C@@H](/C=C\CC)c1cc(C(F)(F)F)ccc1CC: 7.1
- C#C[C@@H](O)[C@H](/C=C\CC)c1cc(C(F)(F)F)ccc1CC: 7.9

## C10H14O2 (±2 kJ/mol)

- OC[C@@H](Cc1ccco1)C1CC1: 0.0
- C=C[C@@H](CCO)O/C=C\C#CC: 144.1

## C14H12ClF3 (±1.2 kJ/mol)

- FC(F)(F)c1ccc(/C=C/C=C/C=C/CCl)cc1: 0.0
- FC(F)(F)c1ccc(/C=C/C=C/C=C\CCl)cc1: 6.2
- FC(F)(F)c1ccc(/C=C/C=C\C=C\CCl)cc1: 6.8
- FC(F)(F)c1ccc(/C=C/C=C\C=C/CCl)cc1: 13.5

## C12H13ClO (±1 kJ/mol)

- O=C1CC[C@@H](Cl)C[C@@H]1c1ccccc1: 0.0
- O=C1CC[C@@H](Cl)C[C@H]1c1ccccc1: 3.1

## C6H7NO4 (±0.9 kJ/mol)

- O=C(O)/C=C/C=N/CC(=O)O: 0.0
- O=C(O)/C=C\C=N\CC(=O)O: 4.3
- O=C(O)/C=C/C=N\CC(=O)O: 8.6
- O=C(O)/C=C\C=N/CC(=O)O: 17.8

## C9H16 (±0.8 kJ/mol)

- C=C[C@@H]1C[C@H]1C(C)(C)C: 0.0
- C=C[C@@H]1C[C@@H]1C(C)(C)C: 9.7

## C11H20OS (±1 kJ/mol)

- CS[C@@H]1C[C@@H](C(C)(C)C)CCC1=O: 0.0
- CS[C@@H]1C[C@H](C(C)(C)C)CCC1=O: 8.2

## C14H15N3O2S2 (±4 kJ/mol)

- O=S(=O)(Nc1nccc2cnccc12)[C@@H]1CS[C@H]2C[C@H]2C1: 0.0
- Oc1cc(/C=C/[C@@H]2CCCOC2)nnc1Sc1nccs1: 86.6